**Acidities (calculated, isolated molecules, 298.15 K, ±2 kJ/mol)**

C=C(C)NC(C(=O)O)C(C)(C)C

ion formed,atom,deprotonation enthalpy (kJ/mol)
C=C(C)NC(C(=O)[O-])C(C)(C)C,O,1398
C=C(C)N[C-](C(=O)O)C(C)(C)C,C,1522

O=C(NCCl)Nc1ccc(F)cc1

ion formed,atom,deprotonation enthalpy (kJ/mol)
O=C([N-]c1ccc(F)cc1)NCCl,N,1402
O=C([N-]CCl)Nc1ccc(F)cc1,N,1411

Nc1nc(O)c[nH]1

ion formed,atom,deprotonation enthalpy (kJ/mol)
Nc1nc(O)c[n-]1,N,1462
Nc1nc([O-])c[nH]1,O,1503
[NH-]c1nc(O)c[nH]1,N,1504

CN(C)CC(=O)Cc1ccccc1

ion formed,atom,deprotonation enthalpy (kJ/mol)
CN(C)CC(=O)[CH-]c1ccccc1,C,1460
CN(C)[CH-]C(=O)Cc1ccccc1,C,1509

C#CCC=CSC(C=C)CC(=O)O

ion formed,atom,deprotonation enthalpy (kJ/mol)
C#CCC=CSC(C=C)CC(=O)[O-],O,1412
C#CCC=CSC(C=C)[CH-]C(=O)O,C,1482
[C-]#CCC=CSC(C=C)CC(=O)O,C,1524